Geometry and vibrations, calculated (gas phase, Å, at the energy minimum)

CC(C)(C)/C=N\Cc1ccccc1, C12H17N

Frequencies (harmonic, cm-1): 2, 27, 66, 131, 178, 190, 218, 244, 268, 287, 309, 367, 383, 387, 409, 414, 470, 485, 616, 627, 650, 708, 743, 778, 824, 863, 908, 922, 926, 953, 954, 963, 991, 1006, 1015, 1022, 1037, 1051, 1059, 1064, 1103, 1172, 1196, 1222, 1235, 1250, 1266, 1285, 1312, 1347, 1377, 1402, 1406, 1424, 1446, 1485, 1487, 1490, 1491, 1501, 1512, 1521, 1524, 1533, 1633, 1653, 1710, 3028, 3032, 3034, 3037, 3064, 3080, 3103, 3105, 3106, 3114, 3130, 3140, 3163, 3181, 3191, 3203, 3210
Zero-point energy: 165.0 kcal/mol
Entropy at 298.15 K (vibrations below 60 cm^-1 counted as 60): 470.4 J/(mol K)
Rotational constants (GHz): 1.723, 0.410, 0.400

30
CC(C)(C)/C=N\Cc1ccccc1
C 1.051 2.644 -2.020
C 1.165 1.425 -1.102
C 2.651 1.163 -0.839
C 0.421 1.741 0.200
C 0.530 0.252 -1.849
N 0.263 -0.940 -1.499
C 0.564 -1.438 -0.168
C -0.687 -1.602 0.665
C -1.947 -1.723 0.084
C -3.074 -1.892 0.882
C -2.956 -1.944 2.267
C -1.701 -1.823 2.852
C -0.576 -1.652 2.054
H 0.007 2.873 -2.237
H 1.499 3.517 -1.545
H 1.565 2.471 -2.967
H 2.814 0.326 -0.163
H 3.104 2.049 -0.392
H 3.176 0.949 -1.770
H 0.821 2.663 0.627
H -0.642 1.888 0.011
H 0.518 0.957 0.946
H 0.251 0.488 -2.878
H 1.022 -2.421 -0.305
H 1.277 -0.830 0.389
H -2.037 -1.681 -0.991
H -4.047 -1.984 0.420
H -3.834 -2.072 2.884
H -1.598 -1.855 3.928
H 0.399 -1.549 2.515

O/C(=C/C(F)F)CBr, C4H5BrF2O

Frequencies (harmonic, cm-1): 29, 32, 129, 155, 232, 357, 415, 453, 483, 499, 559, 607, 711, 830, 886, 920, 1073, 1094, 1140, 1174, 1223, 1246, 1282, 1371, 1401, 1469, 1496, 1738, 3118, 3130, 3176, 3203, 3825
Zero-point energy: 56.4 kcal/mol
Entropy at 298.15 K (vibrations below 60 cm^-1 counted as 60): 396.1 J/(mol K)
Rotational constants (GHz): 2.150, 0.642, 0.558

13
O/C(=C/C(F)F)CBr
O 1.724 1.312 0.262
C 0.609 0.573 0.039
C 0.596 -0.764 0.046
C -0.621 -1.584 -0.142
F -0.679 -2.541 0.824
F -0.576 -2.252 -1.332
C -0.557 1.455 -0.225
Br -1.295 2.141 1.444
H 2.453 0.732 0.499
H 1.509 -1.321 0.218
H -1.554 -1.027 -0.110
H -1.366 0.949 -0.733
H -0.243 2.325 -0.791

FC(F)(F)c1ccc(C2C=CNC=C2)cc1, C12H10F3N

Frequencies (harmonic, cm-1): 7, 23, 49, 61, 143, 147, 213, 263, 272, 369, 400, 406, 413, 423, 471, 503, 541, 584, 596, 612, 626, 643, 687, 729, 744, 768, 785, 852, 854, 855, 921, 942, 947, 973, 988, 991, 1017, 1034, 1040, 1090, 1128, 1139, 1173, 1203, 1204, 1222, 1225, 1240, 1279, 1340, 1341, 1359, 1366, 1395, 1447, 1455, 1508, 1554, 1630, 1665, 1679, 1731, 3007, 3175, 3180, 3194, 3195, 3207, 3208, 3216, 3218, 3666
Zero-point energy: 123.7 kcal/mol
Entropy at 298.15 K (vibrations below 60 cm^-1 counted as 60): 483.6 J/(mol K)
Rotational constants (GHz): 1.488, 0.234, 0.227

26
FC(F)(F)c1ccc(C2C=CNC=C2)cc1
F 0.303 4.235 2.257
C -0.772 3.430 2.264
F -0.923 3.005 3.524
F -1.828 4.198 1.974
C -0.619 2.294 1.301
C -0.007 1.113 1.714
C 0.177 0.081 0.806
C -0.243 0.213 -0.518
C -0.034 -0.928 -1.500
C -0.767 -2.171 -1.060
C -0.135 -3.246 -0.575
N 1.249 -3.314 -0.477
C 1.988 -2.353 -1.156
C 1.433 -1.246 -1.661
C -0.853 1.400 -0.915
C -1.042 2.441 -0.013
H 0.315 1.004 2.739
H 0.649 -0.840 1.123
H -0.438 -0.591 -2.460
H -1.847 -2.173 -1.095
H -0.669 -4.116 -0.224
H 1.659 -4.223 -0.375
H 3.046 -2.554 -1.240
H 2.065 -0.529 -2.163
H -1.186 1.512 -1.939
H -1.521 3.357 -0.328

COc1ccc(COC(=O)OCC(F)F)cc1, C11H12F2O4

Frequencies (harmonic, cm-1): 16, 29, 33, 55, 67, 82, 103, 135, 190, 221, 251, 271, 278, 330, 334, 368, 420, 425, 467, 482, 523, 544, 578, 642, 646, 702, 729, 773, 809, 825, 842, 864, 899, 937, 956, 982, 996, 1022, 1033, 1082, 1122, 1133, 1152, 1155, 1176, 1183, 1197, 1213, 1251, 1283, 1300, 1309, 1327, 1338, 1361, 1368, 1409, 1420, 1459, 1461, 1480, 1484, 1499, 1507, 1518, 1559, 1631, 1665, 1794, 3024, 3093, 3094, 3099, 3134, 3155, 3161, 3170, 3176, 3195, 3211, 3223
Zero-point energy: 140.7 kcal/mol
Entropy at 298.15 K (vibrations below 60 cm^-1 counted as 60): 542.1 J/(mol K)
Rotational constants (GHz): 1.227, 0.160, 0.154

29
COc1ccc(COC(=O)OCC(F)F)cc1
C -1.657 4.970 0.144
O -0.912 4.110 0.984
C -1.072 2.775 0.796
C -1.920 2.212 -0.155
C -2.007 0.826 -0.252
C -1.262 -0.006 0.574
C -1.358 -1.491 0.429
O -0.561 -1.969 -0.686
C 0.723 -2.142 -0.417
O 1.261 -2.021 0.654
O 1.338 -2.495 -1.553
C 2.742 -2.692 -1.427
C 3.053 -4.040 -0.822
F 4.404 -4.171 -0.777
F 2.572 -5.025 -1.617
C -0.414 0.575 1.521
C -0.320 1.950 1.635
H -1.401 5.979 0.448
H -2.729 4.813 0.269
H -1.388 4.826 -0.904
H -2.513 2.829 -0.810
H -2.669 0.392 -0.989
H -1.036 -2.004 1.331
H -2.366 -1.798 0.168
H 3.188 -1.913 -0.814
H 3.139 -2.664 -2.437
H 2.653 -4.176 0.179
H 0.181 -0.060 2.162
H 0.329 2.410 2.366

O=Cc1cccnc1C#C[C@@H]1CC[C@@H](Oc2cnsc2)[C@@H]1Br, C16H13BrN2O2S

Frequencies (harmonic, cm-1): 2, 18, 25, 34, 47, 59, 87, 100, 104, 129, 159, 169, 193, 217, 233, 261, 300, 313, 342, 375, 403, 446, 474, 490, 501, 547, 563, 579, 599, 613, 640, 642, 710, 715, 759, 767, 779, 786, 800, 814, 829, 852, 880, 888, 889, 922, 977, 983, 985, 1007, 1019, 1029, 1053, 1060, 1077, 1095, 1111, 1118, 1171, 1184, 1196, 1227, 1244, 1248, 1259, 1264, 1279, 1300, 1309, 1316, 1339, 1348, 1366, 1385, 1412, 1415, 1426, 1466, 1483, 1485, 1509, 1582, 1607, 1628, 1746, 2303, 2989, 3030, 3077, 3079, 3089, 3125, 3143, 3147, 3178, 3201, 3210, 3215, 3246
Zero-point energy: 162.7 kcal/mol
Entropy at 298.15 K (vibrations below 60 cm^-1 counted as 60): 623.7 J/(mol K)
Rotational constants (GHz): 0.386, 0.089, 0.086

35
O=Cc1cccnc1C#C[C@@H]1CC[C@@H](Oc2cnsc2)[C@@H]1Br
O 5.209 -0.445 -1.914
C 4.224 -0.200 -1.254
C 4.260 0.646 -0.038
C 5.467 1.197 0.385
C 5.481 1.982 1.522
C 4.279 2.185 2.197
N 3.111 1.671 1.818
C 3.104 0.911 0.710
C 1.832 0.378 0.315
C 0.759 -0.058 -0.028
C -0.532 -0.576 -0.453
C -0.636 -0.915 -1.950
C -2.146 -0.882 -2.257
C -2.838 -0.325 -1.009
O -3.334 -1.440 -0.264
C -4.182 -1.142 0.753
C -4.736 -2.190 1.537
N -5.561 -1.821 2.491
S -5.704 -0.183 2.486
C -4.641 0.079 1.179
C -1.726 0.348 -0.206
Br -1.434 2.128 -0.937
H 3.238 -0.602 -1.530
H 6.360 0.994 -0.190
H 6.393 2.432 1.887
H 4.252 2.794 3.092
H -0.752 -1.479 0.126
H -0.108 -0.157 -2.525
H -0.180 -1.879 -2.166
H -2.553 -1.869 -2.463
H -2.356 -0.248 -3.114
H -3.663 0.350 -1.237
H -4.520 -3.238 1.385
H -4.411 1.064 0.810
H -1.959 0.492 0.844

CCO[C@@]12CC[C@@H](C(C)=O)[C@H]1C[C@@H](NC(=O)c1ccn[nH]1)S2, C15H21N3O3S

Frequencies (harmonic, cm-1): 21, 25, 31, 44, 58, 74, 81, 91, 102, 127, 144, 184, 202, 220, 227, 237, 263, 276, 284, 308, 344, 381, 390, 426, 442, 464, 487, 506, 514, 540, 551, 588, 606, 611, 640, 676, 705, 706, 748, 776, 779, 810, 817, 826, 856, 878, 895, 931, 937, 941, 947, 965, 998, 1009, 1019, 1031, 1046, 1062, 1067, 1094, 1098, 1125, 1134, 1138, 1142, 1156, 1188, 1198, 1210, 1225, 1230, 1252, 1266, 1273, 1288, 1290, 1309, 1310, 1316, 1335, 1347, 1350, 1366, 1375, 1386, 1402, 1403, 1430, 1449, 1474, 1484, 1492, 1494, 1498, 1500, 1506, 1515, 1525, 1540, 1598, 1731, 1752, 3007, 3042, 3046, 3049, 3057, 3062, 3076, 3086, 3091, 3122, 3122, 3123, 3127, 3132, 3140, 3150, 3163, 3253, 3268, 3606, 3656
Zero-point energy: 223.7 kcal/mol
Entropy at 298.15 K (vibrations below 60 cm^-1 counted as 60): 637.6 J/(mol K)
Rotational constants (GHz): 0.488, 0.162, 0.150

43
CCO[C@@]12CC[C@@H](C(C)=O)[C@H]1C[C@@H](NC(=O)c1ccn[nH]1)S2
C 1.862 -0.346 -1.727
C 1.821 -0.872 -0.312
O 0.937 -0.045 0.436
C 0.424 -0.624 1.633
C 1.520 -0.875 2.652
C 1.864 0.559 3.138
C 0.690 1.489 2.711
C 0.990 2.537 1.641
C 2.396 2.742 1.140
O 0.086 3.245 1.248
C -0.393 0.475 2.289
C -1.557 0.764 1.357
C -1.983 -0.581 0.716
N -2.024 -0.448 -0.716
C -2.630 -1.397 -1.476
O -3.319 -2.292 -1.012
C -2.413 -1.283 -2.931
C -1.783 -0.375 -3.764
C -1.945 -0.915 -5.051
N -2.619 -2.066 -5.022
N -2.888 -2.260 -3.730
S -0.795 -1.902 1.263
H 2.133 0.709 -1.735
H 2.598 -0.897 -2.312
H 0.892 -0.462 -2.209
H 2.819 -0.848 0.136
H 1.458 -1.902 -0.291
H 1.117 -1.478 3.463
H 2.379 -1.400 2.242
H 1.990 0.573 4.219
H 2.805 0.893 2.709
H 0.332 2.073 3.560
H 2.391 3.545 0.410
H 2.777 1.827 0.688
H 3.058 3.004 1.966
H -0.787 0.039 3.210
H -1.259 1.454 0.573
H -2.397 1.215 1.880
H -2.962 -0.920 1.041
H -1.276 0.083 -1.133
H -1.302 0.547 -3.492
H -1.607 -0.521 -5.993
H -3.402 -3.065 -3.416